# Tautomers, computed (gas phase, 298.15 K, machine-learned potential, ±0.02 eV)

tautomer A: tautomer B, ΔH (A to B) (eV), ΔG (A to B) (eV)
- C=C(O)C1CCC(Br)C1: CC(=O)C1CCC(Br)C1, -0.499, -0.524
- CC(O)=C1CCC(Br)C1: CC(=O)C1CCC(Br)C1, -0.403, -0.416
- CC(=O)N=c1[nH]c(S(C)(=O)=O)cs1: CC(=O)Nc1nc(S(C)(=O)=O)cs1, -0.409, -0.420
- C=C(O)N=c1[nH]c(S(C)(=O)=O)cs1: CC(=O)Nc1nc(S(C)(=O)=O)cs1, -1.372, -1.394
- CC(O)=Nc1nc(S(C)(=O)=O)cs1: CC(=O)Nc1nc(S(C)(=O)=O)cs1, -0.233, -0.266
- C=C(O)Nc1nc(S(C)(=O)=O)cs1: CC(=O)Nc1nc(S(C)(=O)=O)cs1, -1.045, -1.069